Calculated bond strengths of CN=C(CC1CCC1)OC (isolated molecules, 298.15 K, ±2 kJ/mol):

| bond | radicals formed | bond dissociation enthalpy (kJ/mol) |
| --- | --- | --- |
| C-N | [CH3] (methyl radical) + COC(=[N])CC1CCC1 | 327 |
| C-C | CN=[C]OC + [CH2]C1CCC1 | 387 |
| C-C | [CH2]C(=NC)OC + [CH]1CCC1 | 349 |
| C-O | CN=[C]CC1CCC1 + C[O] (methoxy radical) | 397 |
| C-O | CN=C([O])CC1CCC1 + [CH3] (methyl radical) | 298 |
| C-H | [CH2]N=C(CC1CCC1)OC + [H] (hydrogen atom) | 372 |
| C-H | CN=C([CH]C1CCC1)OC + [H] (hydrogen atom) | 382 |
| C-H | CN=C(C[C]1CCC1)OC + [H] (hydrogen atom) | 411 |
| C-H | CN=C(CC1[CH]CC1)OC + [H] (hydrogen atom) | 421 |
| C-H | CN=C(CC1C[CH]C1)OC + [H] (hydrogen atom) | 419 |
| C-H | [CH2]OC(CC1CCC1)=NC + [H] (hydrogen atom) | 414 |